Calculated electron affinities of radicals (gas phase, 298.15 K, machine-learned potential, ±0.5 kcal/mol)

radical: anion; electron affinity (kcal/mol)
[CH2]C(=O)c1cnc(S(C)(=O)=O)cn1: [CH2-]C(=O)c1cnc(S(C)(=O)=O)cn1; 62.1
[CH2]S(=O)(=O)c1cnc(C(C)=O)cn1: [CH2-]S(=O)(=O)c1cnc(C(C)=O)cn1; 66.1
[CH2]C(=O)c1cnc(S)cn1: [CH2-]C(=O)c1cnc(S)cn1; 53.3
CC(=O)c1cnc([S])cn1: CC(=O)c1cnc([S-])cn1; 76.6
[CH2]C(=O)c1cnccn1: [CH2-]C(=O)c1cnccn1; 51.9
CC(C)(C)c1cnc(C[NH])cn1: CC(C)(C)c1cnc(C[NH-])cn1; 29.7